Bond dissociation enthalpies (calculated, gas phase, 298.15 K, from a machine-learned potential, ±0.02 eV)

**CC(=O)OCC(O)C(O)S(C)(=O)=O**

bond	radicals formed	bond dissociation enthalpy (eV)
C-C	methyl radical ([CH3]) + CS(=O)(=O)C(O)C(O)CO[C]=O	4.137
C-O	acetyl radical (C[C]=O) + CS(=O)(=O)C(O)C(O)C[O]	4.341
C-O	CC([O])=O + [CH2]C(O)C(O)S(C)(=O)=O	3.850
C-C	[CH2]OC(C)=O + CS(=O)(=O)C(O)[CH]O	3.685
C-O	CC(=O)OC[CH]C(O)S(C)(=O)=O + hydroxyl radical ([OH])	4.213
C-C	CC(=O)OC[CH]O + CS(=O)(=O)[CH]O	3.420
C-O	CC(=O)OCC(O)[CH]S(C)(=O)=O + hydroxyl radical ([OH])	4.220
C-S	CC(=O)OCC(O)[CH]O + C[S](=O)=O	2.904
C-S	CC(=O)OCC(O)C(O)[S](=O)=O + methyl radical ([CH3])	3.078
C-H	[CH2]C(=O)OCC(O)C(O)S(C)(=O)=O + hydrogen atom ([H])	4.292
C-H	CC(=O)O[CH]C(O)C(O)S(C)(=O)=O + hydrogen atom ([H])	4.280
C-H	CC(=O)OC[C](O)C(O)S(C)(=O)=O + hydrogen atom ([H])	3.929
O-H	CC(=O)OCC([O])C(O)S(C)(=O)=O + hydrogen atom ([H])	4.763
C-H	CC(=O)OCC(O)[C](O)S(C)(=O)=O + hydrogen atom ([H])	3.992
O-H	CC(=O)OCC(O)C([O])S(C)(=O)=O + hydrogen atom ([H])	4.733
C-H	[CH2]S(=O)(=O)C(O)C(O)COC(C)=O + hydrogen atom ([H])	4.476

**c1ncc(C2CC2)o1**

bond	radicals formed	bond dissociation enthalpy (eV)
C-C	[c]1cnco1 + [CH]1CC1	5.334
C-H	[c]1ncc(C2CC2)o1 + hydrogen atom ([H])	5.132
C-H	[c]1ncoc1C1CC1 + hydrogen atom ([H])	5.160
C-H	c1ncc([C]2CC2)o1 + hydrogen atom ([H])	4.211
C-H	[CH]1CC1c1cnco1 + hydrogen atom ([H])	4.742

**CC(=O)N1CCN(C(=O)O)CC1**

bond	radicals formed	bond dissociation enthalpy (eV)
C-C	methyl radical ([CH3]) + O=[C]N1CCN(C(=O)O)CC1	3.750
C-N	acetyl radical (C[C]=O) + O=C(O)N1CC[N]CC1	3.941
C-N	CC(=O)N1CC[N]CC1 + O=[C]O	4.204
C-O	CC(=O)N1CCN([C]=O)CC1 + hydroxyl radical ([OH])	4.690
C-H	[CH2]C(=O)N1CCN(C(=O)O)CC1 + hydrogen atom ([H])	4.304
C-H	CC(=O)N1[CH]CN(C(=O)O)CC1 + hydrogen atom ([H])	4.121
C-H	CC(=O)N1C[CH]N(C(=O)O)CC1 + hydrogen atom ([H])	4.118
O-H	CC(=O)N1CCN(C([O])=O)CC1 + hydrogen atom ([H])	4.709